Computed conformers (isolated molecules, atoms numbered as in the SMILES, hydrogens last, machine-learned potential, ±0.1 kcal/mol)

**C=C[C@@H](N/C=C/NC(C)=O)[C@@H]1CO1**

| conformer | shape | relative energy (kcal/mol) |
| --- | --- | --- |
| 1 | C1-C2-C3-N4 126°; C2-C3-N4-C5 -66°; C3-N4-C5-C6 -140°; C5-C6-N7-C8 -6°; C6-N7-C8-C9 180° | 0.00 |
| 2 | C1-C2-C3-N4 117°; C2-C3-N4-C5 63°; C3-N4-C5-C6 -136°; C5-C6-N7-C8 -179°; C6-N7-C8-C9 -178° | 0.42 |
| 3 | C1-C2-C3-N4 125°; C2-C3-N4-C5 -159°; C3-N4-C5-C6 133°; C5-C6-N7-C8 179°; C6-N7-C8-C9 178° | 0.44 |
| 4 | C1-C2-C3-N4 123°; C2-C3-N4-C5 -166°; C3-N4-C5-C6 15°; C5-C6-N7-C8 173°; C6-N7-C8-C9 -179° | 0.95 |
| 5 | C1-C2-C3-N4 126°; C2-C3-N4-C5 -174°; C3-N4-C5-C6 140°; C5-C6-N7-C8 12°; C6-N7-C8-C9 179° | 1.39 |

**C=C[C@@H](N/C=C\NC(C)=O)[C@@H]1CO1**

| conformer | shape | relative energy (kcal/mol) |
| --- | --- | --- |
| 1 | C1-C2-C3-N4 -107°; C2-C3-N4-C5 -103°; C3-N4-C5-C6 -67°; C5-C6-N7-C8 177°; C6-N7-C8-C9 176°; hydrogen bond N7-H···O13 1.95 Å | 0.00 |
| 2 | C1-C2-C3-N4 119°; C2-C3-N4-C5 -103°; C3-N4-C5-C6 -71°; C5-C6-N7-C8 179°; C6-N7-C8-C9 176°; hydrogen bond N7-H···O13 1.98 Å | 0.11 |
| 3 | C1-C2-C3-N4 130°; C2-C3-N4-C5 -65°; C3-N4-C5-C6 -165°; C5-C6-N7-C8 173°; C6-N7-C8-C9 173° | 1.17 |
| 4 | C1-C2-C3-N4 115°; C2-C3-N4-C5 -63°; C3-N4-C5-C6 -157°; C5-C6-N7-C8 -178°; C6-N7-C8-C9 -177° | 1.92 |

**C=C[C@@H](N/C=C/NC(C)=O)NC(C)=O**

| conformer | shape | relative energy (kcal/mol) |
| --- | --- | --- |
| 1 | C1-C2-C3-N4 124°; C2-C3-N4-C5 -159°; C3-N4-C5-C6 -10°; C5-C6-N7-C8 -4°; C6-N7-C8-C9 -178° | 0.00 |
| 2 | C1-C2-C3-N4 12°; C2-C3-N4-C5 -172°; C3-N4-C5-C6 14°; C5-C6-N7-C8 -179°; C6-N7-C8-C9 2° | 0.22 |
| 3 | C1-C2-C3-N4 14°; C2-C3-N4-C5 76°; C3-N4-C5-C6 121°; C5-C6-N7-C8 170°; C6-N7-C8-C9 4° | 0.61 |
| 4 | C1-C2-C3-N4 -9°; C2-C3-N4-C5 -168°; C3-N4-C5-C6 -8°; C5-C6-N7-C8 147°; C6-N7-C8-C9 176° | 1.08 |
| 5 | C1-C2-C3-N4 -14°; C2-C3-N4-C5 -170°; C3-N4-C5-C6 143°; C5-C6-N7-C8 -177°; C6-N7-C8-C9 -179° | 1.35 |

**C=C[C@@H](N/C=C\NC(C)=O)NC(C)=O**

| conformer | shape | relative energy (kcal/mol) |
| --- | --- | --- |
| 1 | C1-C2-C3-N4 -136°; C2-C3-N4-C5 -78°; C3-N4-C5-C6 -71°; C5-C6-N7-C8 180°; C6-N7-C8-C9 176°; hydrogen bond N7-H···O14 1.94 Å | 0.00 |
| 2 | C1-C2-C3-N4 110°; C2-C3-N4-C5 -78°; C3-N4-C5-C6 -74°; C5-C6-N7-C8 179°; C6-N7-C8-C9 178°; hydrogen bond N7-H···O14 1.95 Å | 0.08 |
| 3 | C1-C2-C3-N4 -1°; C2-C3-N4-C5 -165°; C3-N4-C5-C6 173°; C5-C6-N7-C8 -40°; C6-N7-C8-C9 180°; hydrogen bond N4-H···O10 1.85 Å | 2.38 |
| 4 | C1-C2-C3-N4 127°; C2-C3-N4-C5 -157°; C3-N4-C5-C6 -11°; C5-C6-N7-C8 -177°; C6-N7-C8-C9 -178°; hydrogen bond N7-H···O14 2.05 Å | 2.68 |